**Computed electron affinities of radicals (isolated molecules, 298.15 K, ±0.5 kcal/mol)**

{"radical": "CC(=O)OC=NC(=O)[CH]C1CC1", "anion": "CC(=O)OC=NC(=O)[CH-]C1CC1", "electron_affinity_kcal_per_mol": 47.3}
{"radical": "[CH2]C(=O)c1ccc(NC(C)=O)s1", "anion": "[CH2-]C(=O)c1ccc(NC(C)=O)s1", "electron_affinity_kcal_per_mol": 53.7}
{"radical": "[CH2]C(=O)Nc1ccc(C(C)=O)s1", "anion": "[CH2-]C(=O)Nc1ccc(C(C)=O)s1", "electron_affinity_kcal_per_mol": 55.8}
{"radical": "[CH2]C(=O)OC=NC(=O)CC1CC1", "anion": "[CH2-]C(=O)OC=NC(=O)CC1CC1", "electron_affinity_kcal_per_mol": 64.4}
{"radical": "CC(=O)[N]c1ccc(C(C)=O)s1", "anion": "CC(=O)[N-]c1ccc(C(C)=O)s1", "electron_affinity_kcal_per_mol": 69.2}
{"radical": "[C]#Cc1cccc(CCCc2ccccc2)c1", "anion": "[C-]#Cc1cccc(CCCc2ccccc2)c1", "electron_affinity_kcal_per_mol": 74.3}